**Conformers of CCO[C@@H]1NC[C@@]2(C(=O)O)NCSC[C@@H]2[C@H]1OC(F)(F)F (calculated, isolated molecules, atoms numbered as in the SMILES, hydrogens last, machine-learned potential, ±0.1 kcal/mol)**

conformer: shape, relative energy (kcal/mol)
1: C1-C2-O3-C4 -82°; C2-O3-C4-N5 -74°; C6-C7-C8-O9 -91°; C7-C8-O10-H31 7°; C15-C16-O17-C18 -148°; O3 on C4 equatorial; C8 on C7 axial; N11 on C7 equatorial; C14 on C15 equatorial; O17 on C16 equatorial; C6 on C7 equatorial; C8 on C7 axial; C16 on C15 equatorial; hydrogen bond O10-H···N11 1.97 Å, 0.00
2: C1-C2-O3-C4 177°; C2-O3-C4-N5 -76°; C6-C7-C8-O9 -90°; C7-C8-O10-H31 -175°; C15-C16-O17-C18 -124°; O3 on C4 equatorial; C8 on C7 axial; N11 on C7 equatorial; C14 on C15 equatorial; O17 on C16 equatorial; C6 on C7 equatorial; C8 on C7 axial; C16 on C15 equatorial, 0.40
3: C1-C2-O3-C4 -86°; C2-O3-C4-N5 -80°; C6-C7-C8-O9 -94°; C7-C8-O10-H31 -176°; C15-C16-O17-C18 -125°; O3 on C4 equatorial; C8 on C7 axial; N11 on C7 equatorial; C14 on C15 equatorial; O17 on C16 equatorial; C6 on C7 equatorial; C8 on C7 axial; C16 on C15 equatorial, 1.12
4: C1-C2-O3-C4 -83°; C2-O3-C4-N5 -104°; C6-C7-C8-O9 -122°; C7-C8-O10-H31 -178°; C15-C16-O17-C18 -124°; O3 on C4 equatorial; C8 on C7 axial; N11 on C7 equatorial; C14 on C15 equatorial; O17 on C16 equatorial; C6 on C7 equatorial; C8 on C7 axial; C16 on C15 equatorial, 2.40
5: C1-C2-O3-C4 -180°; C2-O3-C4-N5 -65°; C6-C7-C8-O9 -138°; C7-C8-O10-H31 177°; C15-C16-O17-C18 -141°, 3.62